Computed electron affinities of radicals (gas phase, 298.15 K, from a machine-learned potential, ±2 kJ/mol)

| radical | anion | electron affinity (kJ/mol) |
| --- | --- | --- |
| [CH2]C(=O)OCOP(OC)OC | [CH2-]C(=O)OCOP(OC)OC | 206.1 |